## Tautomers (computed, isolated molecules, 298.15 K, ±0.6 kcal/mol)

{"tautomer_a": "C#CCCc1cccc(NC(C)=O)c1", "tautomer_b": "C#CCCc1cccc(N=C(C)O)c1", "delta_h_a_to_b_kcal_per_mol": 8.9, "delta_g_a_to_b_kcal_per_mol": 10.3, "b_at_equilibrium": "<1"}
{"tautomer_a": "C#CCCc1cccc(NC(C)=O)c1", "tautomer_b": "C#CCCc1cccc(NC(=C)O)c1", "delta_h_a_to_b_kcal_per_mol": 24.2, "delta_g_a_to_b_kcal_per_mol": 24.8, "b_at_equilibrium": "<1"}
{"tautomer_a": "CN(C)CC(=O)CC=O", "tautomer_b": "CN(C)CC(O)=CC=O", "delta_h_a_to_b_kcal_per_mol": -2.9, "delta_g_a_to_b_kcal_per_mol": -2.0, "b_at_equilibrium": 97}
{"tautomer_a": "CN(C)CC(=O)CC=O", "tautomer_b": "CN(C)CC(=O)C=CO", "delta_h_a_to_b_kcal_per_mol": -3.6, "delta_g_a_to_b_kcal_per_mol": -2.8, "b_at_equilibrium": ">99"}
{"tautomer_a": "CN(C)CC(=O)CC=O", "tautomer_b": "CN(C)C=C(O)CC=O", "delta_h_a_to_b_kcal_per_mol": 6.2, "delta_g_a_to_b_kcal_per_mol": 5.6, "b_at_equilibrium": "<1"}
{"tautomer_a": "CN(C)CC(=O)CC=O", "tautomer_b": "CN(C)C=C(O)C=CO", "delta_h_a_to_b_kcal_per_mol": 10.8, "delta_g_a_to_b_kcal_per_mol": 10.9, "b_at_equilibrium": "<1"}
{"tautomer_a": "CC(=O)Nc1nc2ccccc2[nH]1", "tautomer_b": "CC(O)=Nc1nc2ccccc2[nH]1", "delta_h_a_to_b_kcal_per_mol": 4.1, "delta_g_a_to_b_kcal_per_mol": 4.8, "b_at_equilibrium": "<1"}
{"tautomer_a": "CC(=O)Nc1nc2ccccc2[nH]1", "tautomer_b": "CC(=O)N=c1[nH]c2ccccc2[nH]1", "delta_h_a_to_b_kcal_per_mol": 3.3, "delta_g_a_to_b_kcal_per_mol": 3.5, "b_at_equilibrium": "<1"}
{"tautomer_a": "CC(=O)Nc1nc2ccccc2[nH]1", "tautomer_b": "C=C(O)N=c1[nH]c2ccccc2[nH]1", "delta_h_a_to_b_kcal_per_mol": 28.6, "delta_g_a_to_b_kcal_per_mol": 29.0, "b_at_equilibrium": "<1"}
{"tautomer_a": "CC(=O)Nc1nc2ccccc2[nH]1", "tautomer_b": "C=C(O)Nc1nc2ccccc2[nH]1", "delta_h_a_to_b_kcal_per_mol": 25.3, "delta_g_a_to_b_kcal_per_mol": 25.4, "b_at_equilibrium": "<1"}